Calculated tautomeric equilibria (isolated molecules, 298.15 K, ±0.3 to 0.9 kcal/mol)

| tautomer A | tautomer B | ΔH (A to B) (kcal/mol) | ΔG (A to B) (kcal/mol) |
| --- | --- | --- | --- |
| CSC1CCN(C(=O)O)C(=O)C1 | CSC1C=C(O)N(C(=O)O)CC1 | 17.1 | 17.1 |
| COCN(C)C(=O)CC(=O)O | COCN(C)C(O)=CC(=O)O | 6.4 | 7.2 |
| COCN(C)C(=O)CC(=O)O | COCN(C)C(=O)C=C(O)O | 7.2 | 8.0 |
| CN(C)CC(=O)C=CCCc1ccccc1 | CN(C)C=C(O)CC=CCc1ccccc1 | 9.2 | 9.2 |
| CN(C)CC(=O)C=CCCc1ccccc1 | CN(C)CC(O)=CC=CCc1ccccc1 | 4.7 | 4.9 |
| CN(C)CC(=O)C=CCCc1ccccc1 | CN(C)C=C(O)C=CCCc1ccccc1 | 5.1 | 5.0 |
| CN(C)CC(=O)C=CCCc1ccccc1 | CN(C)CC(=O)CC=CCc1ccccc1 | 2.9 | 2.5 |
| Cc1[nH]nnc1C#CC(C=O)[Si](C)(CO)c1cnc(NN)o1 | Cc1nn[nH]c1C#CC(C=O)[Si](C)(CO)c1c[nH]c(=NN)o1 | 6.7 | 7.2 |
| Cc1[nH]nnc1C#CC(C=O)[Si](C)(CO)c1cnc(NN)o1 | Cc1n[nH]nc1C#CC(C=O)[Si](C)(CO)c1c[nH]c(=NN)o1 | 9.2 | 9.0 |
| Cc1[nH]nnc1C#CC(C=O)[Si](C)(CO)c1cnc(NN)o1 | Cc1[nH]nnc1C#CC(C=O)[Si](C)(CO)c1c[nH]c(=NN)o1 | 11.2 | 10.7 |
| Cc1[nH]nnc1C#CC(C=O)[Si](C)(CO)c1cnc(NN)o1 | Cc1nn[nH]c1C#CC(=CO)[Si](C)(CO)c1cnc(NN)o1 | 4.3 | 4.8 |
| O=[N+]([O-])C[N+](=O)[O-] | O=[N+]([O-])C=[N+]([O-])O | 6.5 | 7.4 |
| O=[N+]([O-])C[N+](=O)[O-] | [O-][N+](O)=C=[N+]([O-])O | 49.9 | 50.1 |
| NC(=O)C1CCC(CF)CC1 | NC(O)=C1CCC(CF)CC1 | 23.9 | 24.7 |
| NC(=O)C1CCC(CF)CC1 | N=C(O)C1CCC(CF)CC1 | 13.9 | 15.0 |